# Computed vibrations (gas phase, harmonic)

## C=Cc1cccc(OCN(C)C)c1, C11H15NO

Harmonic vibrations (cm^-1): 28, 37, 52, 96, 156, 166, 200, 233, 248, 252, 255, 382, 428, 433, 448, 462, 497, 541, 560, 632, 672, 727, 757, 805, 862, 870, 902, 919, 950, 987, 988, 1016, 1017, 1063, 1077, 1078, 1102, 1116, 1124, 1178, 1186, 1200, 1235, 1287, 1304, 1339, 1352, 1362, 1369, 1416, 1445, 1461, 1471, 1480, 1489, 1502, 1514, 1521, 1526, 1531, 1633, 1649, 1683, 2996, 2998, 3023, 3080, 3084, 3085, 3124, 3126, 3152, 3159, 3181, 3196, 3210, 3222, 3245
Zero-point energy: 628.9 kJ/mol
Entropy at 298.15 K (vibrations below 60 cm^-1 counted as 60): 476.0 J/(mol K)
Rotational constants (GHz): 1.447, 0.410, 0.342

## C#CCC[C@H](C#N)OC, C7H9NO

Harmonic vibrations (cm^-1): 41, 76, 111, 143, 174, 188, 254, 287, 322, 344, 442, 539, 566, 594, 648, 659, 778, 870, 934, 973, 1035, 1074, 1107, 1171, 1190, 1202, 1249, 1268, 1334, 1365, 1384, 1408, 1480, 1485, 1486, 1504, 1517, 2175, 2286, 3012, 3014, 3065, 3068, 3081, 3109, 3123, 3158, 3463
Zero-point energy: 381.3 kJ/mol
Entropy at 298.15 K (vibrations below 60 cm^-1 counted as 60): 413.4 J/(mol K)
Rotational constants (GHz): 2.422, 1.004, 0.879

## C=Cc1cccnc1CC(=O)c1ccc2c(c1)NCC2, C17H16N2O

Harmonic vibrations (cm^-1): 14, 30, 60, 93, 97, 103, 140, 164, 177, 225, 239, 255, 302, 314, 366, 382, 420, 430, 477, 501, 504, 522, 552, 569, 579, 609, 610, 675, 677, 722, 733, 757, 768, 792, 816, 832, 843, 888, 899, 912, 925, 938, 952, 959, 964, 973, 998, 1041, 1046, 1052, 1062, 1086, 1092, 1110, 1139, 1156, 1186, 1191, 1196, 1223, 1243, 1253, 1280, 1294, 1305, 1311, 1319, 1327, 1347, 1349, 1376, 1422, 1442, 1475, 1480, 1487, 1492, 1492, 1526, 1537, 1609, 1630, 1634, 1664, 1676, 1719, 3001, 3040, 3080, 3111, 3118, 3141, 3148, 3174, 3183, 3184, 3190, 3201, 3210, 3211, 3242, 3594
Zero-point energy: 770.7 kJ/mol
Entropy at 298.15 K (vibrations below 60 cm^-1 counted as 60): 544.4 J/(mol K)
Rotational constants (GHz): 0.699, 0.184, 0.163

## C=Cc1cccc(/C=N\O)c1, C9H9NO

Harmonic vibrations (cm^-1): 32, 39, 137, 155, 216, 256, 337, 396, 421, 454, 478, 480, 558, 593, 686, 713, 720, 791, 814, 907, 918, 927, 930, 942, 970, 994, 1015, 1016, 1078, 1120, 1169, 1192, 1252, 1307, 1338, 1355, 1361, 1400, 1460, 1482, 1514, 1624, 1647, 1682, 1692, 3152, 3160, 3164, 3176, 3182, 3204, 3247, 3270, 3842
Zero-point energy: 418.5 kJ/mol
Entropy at 298.15 K (vibrations below 60 cm^-1 counted as 60): 411.6 J/(mol K)
Rotational constants (GHz): 1.530, 0.900, 0.567